Bonds broken and formed (computed, gas phase, 298.15 K, bond dissociation enthalpies in kJ/mol, machine-learned potential, ±2 kJ/mol):

CC(=O)c1cnno1 + hydrogen sulfide (S) → methanethiol (CS) + O=Cc1cnno1; broken C-C in CC(=O)c1cnno1 374.7, S-H in hydrogen sulfide (S) 380.5; formed C-S in methanethiol (CS) 311.1, C-H in O=Cc1cnno1 388.1; ΔH 755.2 - 699.2 = 56.0 kJ/mol

OCC(Cl)C1CC1 + water (O) → hydroxycyclopropane (OC1CC1) + OCCCl; broken C-C in OCC(Cl)C1CC1 416.7, O-H in water (O) 496.4; formed C-O in hydroxycyclopropane (OC1CC1) 429.6, C-H in OCCCl 414.8; ΔH 913.1 - 844.4 = 68.7 kJ/mol